**Bonds broken and formed, calculated (gas phase, 298.15 K, bond dissociation enthalpies in kcal/mol, ±0.5 kcal/mol)**

C#CC(=C)COC=C + CCl (chloromethane) -> C=COCC(=C)C + C#CCl (chloroacetylene): ΔH 9.7 kcal/mol
  broken: C-C in C#CC(=C)COC=C 136.9, C-Cl in CCl (chloromethane) 83.6
  formed: C-C in C=COCC(=C)C 101.2, C-Cl in C#CCl (chloroacetylene) 109.6